**Bonds broken and formed (computed, isolated molecules, 298.15 K, bond dissociation enthalpies in kcal/mol, ±0.4 kcal/mol)**

O=C1CCC(F)N1 + [H][H] (hydrogen) -> F (hydrogen fluoride) + O=C1CCCN1: ΔH -11.3 kcal/mol
  broken: F-C in O=C1CCC(F)N1 113.9, H-H in [H][H] (hydrogen) 104.1
  formed: F-H in F (hydrogen fluoride) 136.3, C-H in O=C1CCCN1 93.0